A relaxed molecule, calculated positions (Å). Atoms in the order of the SMILES, hydrogens last

C#CC[C@@H]1C(=O)NC(=O)[C@@H]1CC(C)=O:

Angles: C1–C2–C3 178°, C2–C3–C4 113°, C3–C4–C5 108°, C3–C4–C10 116°, C5–C4–C10 104°, C4–C5–O6 127°, C4–C5–N7 107°, O6–C5–N7 126°, C5–N7–C8 114°, N7–C8–O9 125°, N7–C8–C10 107°, O9–C8–C10 127°, C4–C10–C8 104°, C4–C10–C11 119°, C8–C10–C11 112°, C10–C11–C12 113°, C11–C12–C13 117°, C11–C12–O14 121°, C13–C12–O14 122°

atom  x (Å)  y (Å)  z (Å)
C1    -0.35  2.99   -0.43
C2    0.15   2.19   0.32
C3    0.78   1.19   1.18
C4    1.45   0.05   0.39
C5    2.50   0.66   -0.53
O6    3.50   1.23   -0.20
N7    2.07   0.47   -1.83
C8    0.87   -0.21  -1.94
O9    0.25   -0.37  -2.96
C10   0.53   -0.74  -0.56
C11   -0.96  -0.76  -0.30
C12   -1.33  -1.53  0.95
C13   -2.80  -1.69  1.23
O14   -0.48  -1.98  1.69
H15   -0.79  3.70   -1.08
H16   0.04   0.77   1.87
H17   1.55   1.67   1.79
H18   1.93   -0.60  1.11
H19   2.54   0.88   -2.62
H20   0.88   -1.78  -0.56
H21   -1.37  0.25   -0.21
H22   -1.47  -1.21  -1.15
H23   -3.29  -0.72  1.25
H24   -2.95  -2.20  2.17
H25   -3.26  -2.27  0.42